# Calculated vibrations (gas phase, harmonic)

## C=C(C)[C@@H](C#N)CCF, C7H10FN

Vibrational wavenumbers, cm⁻¹: 47, 56, 113, 140, 174, 182, 210, 295, 373, 408, 459, 542, 566, 583, 732, 768, 871, 922, 931, 955, 1003, 1042, 1073, 1083, 1103, 1132, 1223, 1263, 1307, 1315, 1353, 1383, 1421, 1430, 1459, 1479, 1492, 1504, 1525, 1708, 2287, 3036, 3056, 3064, 3082, 3098, 3112, 3124, 3137, 3148, 3238
Zero-point energy: 412.7 kJ/mol
Entropy at 298.15 K (vibrations below 60 cm^-1 counted as 60): 414.5 J/(mol K)
Rotational constants (GHz): 2.098, 1.097, 0.891

## O=[N+]([O-])BCc1ccccc1, C7H8BNO2

Vibrational wavenumbers, cm⁻¹: 9, 38, 58, 69, 163, 225, 249, 349, 409, 489, 535, 574, 627, 633, 709, 760, 778, 819, 857, 860, 927, 951, 989, 1006, 1009, 1019, 1050, 1086, 1124, 1172, 1178, 1202, 1214, 1242, 1330, 1364, 1412, 1474, 1488, 1529, 1612, 1631, 1648, 2720, 3072, 3134, 3175, 3179, 3191, 3200, 3211
Zero-point energy: 375.3 kJ/mol
Entropy at 298.15 K (vibrations below 60 cm^-1 counted as 60): 426.6 J/(mol K)
Rotational constants (GHz): 2.622, 0.637, 0.554

## CCCOC=O, C4H8O2

Vibrational wavenumbers, cm⁻¹: 49, 128, 193, 254, 296, 348, 460, 765, 785, 908, 917, 946, 1046, 1085, 1137, 1182, 1230, 1282, 1314, 1384, 1404, 1418, 1425, 1488, 1505, 1518, 1519, 1785, 3044, 3047, 3062, 3074, 3089, 3115, 3121, 3132
Zero-point energy: 313.7 kJ/mol
Entropy at 298.15 K (vibrations below 60 cm^-1 counted as 60): 343.5 J/(mol K)
Rotational constants (GHz): 10.414, 1.800, 1.688

## COCN(C)C(=O)C[N+](=O)[O-], C5H10N2O4

Vibrational wavenumbers, cm⁻¹: 22, 53, 66, 89, 113, 122, 174, 188, 240, 290, 336, 373, 439, 451, 565, 574, 624, 656, 773, 850, 939, 948, 970, 1004, 1068, 1147, 1150, 1173, 1189, 1224, 1248, 1290, 1323, 1355, 1401, 1424, 1447, 1473, 1482, 1489, 1501, 1505, 1513, 1522, 1538, 1617, 1743, 3025, 3042, 3071, 3096, 3113, 3123, 3133, 3154, 3155, 3192
Zero-point energy: 441.3 kJ/mol
Entropy at 298.15 K (vibrations below 60 cm^-1 counted as 60): 458.5 J/(mol K)
Rotational constants (GHz): 1.925, 0.694, 0.676